## Geometry (calculated, gas phase, Å, at the energy minimum)

### CS[C@@H]1C[C@H](Nc2nnn[nH]2)[C@@]2(C(=O)O)COC[C@@H]3[C@@H](O)CC[C@@]312, C14H21N5O4S

45
CS[C@@H]1C[C@H](Nc2nnn[nH]2)[C@@]2(C(=O)O)COC[C@@H]3[C@@H](O)CC[C@@]312 C14H21N5O4S
C 1.1123 -2.8452 -0.1189
H 3.7379 -1.5714 -1.1849
H -1.7776 0.7487 -1.1426
H -1.9174 0.6823 2.1722
O 1.0495 -4.1649 0.3956
H -2.7847 4.9758 0.2404
C 1.2030 0.0628 -1.1484
H 0.1965 0.7443 2.9148
C -2.6117 2.8562 0.0191
C 3.8980 -0.5179 -1.4032
H 0.8436 2.1664 -1.6574
C 0.7169 -1.3810 2.1552
H -0.4195 -3.6500 -1.3927
H 0.7867 -2.7429 -2.2883
H -2.0392 -0.7709 1.1907
O 0.6267 1.5584 2.5669
C 0.2991 1.2292 -1.6686
S 2.8123 0.5659 -0.4523
C -1.3423 -0.0489 1.6123
N -4.3658 3.8321 0.9006
H -0.7996 -0.9788 -2.1928
H -1.6474 -1.6920 -0.8278
H 2.1459 -2.5842 -0.3524
H -0.0210 1.0343 -2.6914
H -0.5558 -2.2548 0.8653
H 1.5781 -0.7185 2.2550
N -3.4733 1.9123 0.3420
C -0.4513 0.5625 0.5353
H -0.6772 3.3148 -0.3145
O -0.4880 -0.6903 2.6151
H 1.4689 -0.5882 -1.9787
C -0.6603 -1.4651 -1.2306
H 0.8313 -2.2278 2.8289
C 0.4380 -1.8045 0.7469
C 0.2009 -2.7562 -1.3709
H 1.7240 -4.2635 1.0702
N -3.1397 4.0445 0.3569
H 4.9142 -0.2547 -1.1184
H 3.7785 -0.3395 -2.4699
O 1.0115 2.5099 0.6417
C -0.9447 1.3131 -0.7310
N -4.5472 2.5655 0.8788
C 0.1950 -0.6408 -0.2128
N -1.4092 2.6801 -0.6009
C 0.5040 1.5930 1.2456

Rotational constants (GHz): 0.397, 0.170, 0.154

### CS[C@@H]1C[C@H](Nc2nnn[nH]2)[C@@]2(C(=O)O)COC[C@H]3[C@H](O)CC[C@@]132, C14H21N5O4S

45
CS[C@@H]1C[C@H](Nc2nnn[nH]2)[C@@]2(C(=O)O)COC[C@H]3[C@H](O)CC[C@@]132 C14H21N5O4S
C -0.2962 -1.5229 -0.3506
H 0.5028 -0.8088 2.4777
H -4.1704 -2.2705 1.2669
O 2.7601 -0.8856 0.5655
N 0.1643 -2.1542 -3.6014
H -1.0897 0.4242 3.7656
H -2.2343 1.6750 2.1371
C -0.4393 2.0228 0.9996
C 0.5046 0.2576 2.2585
O -0.4218 2.1053 -1.4166
C -0.4248 1.0700 3.1957
C 0.5985 -0.6798 -1.2414
H -0.9158 -2.2068 -0.9264
C 2.4481 0.3836 0.1882
C -1.0777 2.6012 -0.2444
H -2.1236 2.3042 -0.3319
H -2.9419 -2.7461 0.0850
H 3.1679 -3.0701 -3.5751
H -1.0321 3.6923 -0.2287
O -1.2567 3.3799 2.7778
C -3.3852 -1.9042 0.6100
H 3.6383 -0.8321 0.9660
C -1.2182 2.0431 2.2962
C 0.9406 1.8033 -1.1904
H 0.1613 1.6587 3.9001
N 0.3209 -2.9916 -4.6694
H 0.2923 -2.0901 0.3747
H 1.5263 0.6167 2.3801
C -1.0888 -0.4348 0.3626
N 1.6914 -1.3531 -1.9279
S -2.1839 -1.0709 1.6619
C 1.0510 0.5115 -0.3606
C 1.3409 -2.1083 -3.0149
H -0.0283 -0.2554 -2.0257
H 1.3895 1.6400 -2.1694
H 2.3468 -1.7991 -1.3040
N 1.5140 -3.4496 -4.7398
H -1.7281 0.0645 -0.3695
C 0.0056 0.5698 0.8290
H 1.4646 2.6299 -0.7087
H -3.8171 -1.2063 -0.1046
H -1.8409 3.4117 3.5373
N 2.1860 -2.9026 -3.6944
O 3.2240 1.2886 0.3431
H 0.4746 2.5888 1.2170

Rotational constants (GHz): 0.367, 0.161, 0.140

### CS[C@@H]1C[C@@](O)(F)[C@@](C)(F)O[C@]1(F)C(C)(C)CC#N, C12H18F3NO2S

37
CS[C@@H]1C[C@@](O)(F)[C@@](C)(F)O[C@]1(F)C(C)(C)CC#N C12H18F3NO2S
C -2.6267 1.5849 -1.7291
H 2.0122 1.2626 -2.1228
H 3.9421 0.3735 0.3931
F -0.1676 1.9315 -3.3763
C -1.3706 0.7625 -1.7388
H -1.2978 -2.9841 0.4016
C 1.1253 0.6772 -1.8851
H 0.6531 -2.4530 2.6581
F -1.4918 -0.2194 -2.6940
H 1.9602 -0.6973 -0.4528
C 0.8696 -1.9486 1.7172
O -0.0890 2.7123 -1.3025
H 0.6335 2.6740 -0.6599
H 0.0336 0.5790 2.4498
H -1.6472 0.4300 1.9208
H 3.6413 1.7207 -0.7363
F -0.0884 -1.7043 -1.0385
H -3.4674 0.9222 -1.5404
C -0.7734 -0.1218 2.2603
S 1.7636 1.3250 0.7492
H -1.0162 -0.6057 3.2061
H 1.1732 -2.7015 0.9899
H -2.5694 2.3449 -0.9573
H 3.9906 2.0500 0.9663
C -1.5518 -2.1884 1.0981
O -1.2527 0.1563 -0.4735
C -1.9039 -2.8001 2.3777
H -2.7478 2.0594 -2.6991
C -0.0960 1.5578 -2.0553
H -2.4270 -1.6706 0.7079
N -2.1620 -3.2792 3.3979
C -0.1330 -0.6121 -0.1660
C 3.5027 1.3624 0.2803
C -0.3723 -1.1945 1.2470
C 1.2061 0.0886 -0.4741
H 1.0473 -0.1305 -2.6111
H 1.6976 -1.2636 1.8917

Rotational constants (GHz): 0.501, 0.291, 0.223

### CS[C@@H]1C[C@@](O)(F)[C@](C)(F)O[C@@]1(F)C(C)(C)CC#N, C12H18F3NO2S

37
CS[C@@H]1C[C@@](O)(F)[C@](C)(F)O[C@@]1(F)C(C)(C)CC#N C12H18F3NO2S
C 2.3301 -0.8039 0.9593
O -0.2236 -1.0490 0.6788
H 3.4794 1.1127 -0.5697
C -0.7636 0.5885 -0.9958
H -0.6788 -0.1794 -1.7644
H 1.2465 -1.7560 -1.4555
H -1.4567 3.3473 -0.1104
S -0.4260 2.1066 -1.9181
C 1.6945 -0.0234 -0.2187
N 4.9170 -1.0615 0.6461
H 2.1352 -0.2861 1.8986
C 1.8311 -0.8370 -1.5034
C -1.5339 -1.2302 1.1294
H -1.4813 -3.3266 0.7256
C -0.5235 3.3981 -0.6648
H -2.8797 0.8202 -1.2844
F 0.1195 1.1408 1.1274
H -2.6717 -2.8280 1.9452
H -0.9414 -2.8481 2.3501
C 2.4300 1.3111 -0.3557
H 1.9038 -1.8004 1.0366
H 1.5110 -0.2555 -2.3670
H 2.3760 1.8856 0.5675
H 2.8767 -1.1031 -1.6549
C 3.7764 -0.9445 0.7965
C -2.1975 0.5690 -0.4713
H 0.3175 3.3520 0.0197
H 2.0253 1.9036 -1.1697
O -3.8004 -0.9278 0.5662
C -1.6684 -2.6626 1.5635
C -2.5358 -0.8052 0.0532
H -2.3289 1.2855 0.3378
C 0.1981 0.1798 0.1327
F -1.7582 -0.4127 2.2132
F -2.3845 -1.7035 -1.0015
H -0.4949 4.3349 -1.2167
H -4.4194 -0.4912 -0.0252

Rotational constants (GHz): 0.470, 0.300, 0.226